# Calculated bonds broken and formed (gas phase, 298.15 K, bond dissociation enthalpies in kJ/mol, ±2 kJ/mol)

C=CN1CCN(O)CC1 + [H][H] → C=C + ON1CCNCC1; broken C-N in C=CN1CCN(O)CC1 404.6, H-H in [H][H] 435.4; formed C-H in C=C 462.1, N-H in ON1CCNCC1 396.9; ΔH 840.0 - 859.0 = -19.0 kJ/mol

O=COCCCCl + S → O=COCCCS + Cl; broken C-Cl in O=COCCCCl 356.5, S-H in S 380.5; formed C-S in O=COCCCS 313.9, Cl-H in Cl 431.1; ΔH 737.0 - 745.0 = -8.0 kJ/mol